# Vibrations of O=C(O)C[C@@H]1C[C@@H]1c1ccc(Cl)cc1, C11H11ClO2 (calculated, gas phase, harmonic)

Harmonic vibrations (cm^-1): 26, 40, 63, 80, 120, 158, 198, 286, 308, 327, 350, 417, 426, 468, 484, 515, 558, 629, 639, 648, 662, 735, 776, 828, 844, 847, 861, 892, 908, 968, 979, 989, 1034, 1035, 1073, 1077, 1120, 1124, 1133, 1150, 1176, 1197, 1200, 1242, 1264, 1302, 1306, 1327, 1385, 1407, 1432, 1452, 1460, 1504, 1535, 1615, 1647, 1814, 3051, 3093, 3142, 3158, 3183, 3188, 3189, 3210, 3212, 3234, 3772
Zero-point energy: 123.6 kcal/mol
Entropy at 298.15 K (vibrations below 60 cm^-1 counted as 60): 473.7 J/(mol K)
Rotational constants (GHz): 0.976, 0.362, 0.298